Calculated conformers (isolated molecules, atoms numbered as in the SMILES, hydrogens last, machine-learned potential, ±0.1 kcal/mol)

C=C(C)/C=C\C=C\c1ccc(OC)cc1:

conformer: shape, energy above the lowest (kcal/mol)
1: C1-C2-C4-C5 180°; C4-C5-C6-C7 -180°; C6-C7-C8-C9 -3°; C10-C11-O12-C13 180°, 0.00
2: C1-C2-C4-C5 179°; C4-C5-C6-C7 -179°; C6-C7-C8-C9 179°; C10-C11-O12-C13 180°, 0.20
3: C1-C2-C4-C5 -45°; C4-C5-C6-C7 176°; C6-C7-C8-C9 -179°; C10-C11-O12-C13 0°, 0.51
4: C1-C2-C4-C5 -46°; C4-C5-C6-C7 175°; C6-C7-C8-C9 172°; C10-C11-O12-C13 -179°, 0.72

C=CC(C=C)S/C=C/c1ccc([N+](=O)[O-])cc1:

1: C1-C2-C3-C4 127°; C2-C3-C4-C5 -128°; C2-C3-S6-C7 -179°; C3-S6-C7-C8 -157°; C7-C8-C9-C10 -171°, 0.00
2: C1-C2-C3-C4 6°; C2-C3-C4-C5 -122°; C2-C3-S6-C7 170°; C3-S6-C7-C8 -166°; C7-C8-C9-C10 3°, 0.14
3: C1-C2-C3-C4 117°; C2-C3-C4-C5 0°; C2-C3-S6-C7 -67°; C3-S6-C7-C8 154°; C7-C8-C9-C10 170°, 0.23
4: C1-C2-C3-C4 126°; C2-C3-C4-C5 -129°; C2-C3-S6-C7 56°; C3-S6-C7-C8 -157°; C7-C8-C9-C10 -165°, 0.51
5: C1-C2-C3-C4 18°; C2-C3-C4-C5 -113°; C2-C3-S6-C7 -163°; C3-S6-C7-C8 156°; C7-C8-C9-C10 164°, 1.18

C=CC(C=C)S/C=C\c1ccc([N+](=O)[O-])cc1:

1: C1-C2-C3-C4 126°; C2-C3-C4-C5 -128°; C2-C3-S6-C7 58°; C3-S6-C7-C8 164°; C7-C8-C9-C10 -160°, 0.00
2: C1-C2-C3-C4 123°; C2-C3-C4-C5 -7°; C2-C3-S6-C7 65°; C3-S6-C7-C8 -173°; C7-C8-C9-C10 -16°, 0.06
3: C1-C2-C3-C4 -128°; C2-C3-C4-C5 16°; C2-C3-S6-C7 -70°; C3-S6-C7-C8 166°; C7-C8-C9-C10 -160°, 0.24
4: C1-C2-C3-C4 18°; C2-C3-C4-C5 -117°; C2-C3-S6-C7 -162°; C3-S6-C7-C8 -166°; C7-C8-C9-C10 -21°, 0.89

COC(=O)[C@]12CCC[C@H]1C[C@H](OC)C2:

1: C1-O2-C3-O4 1°; O2-C3-C5-C6 -96°; C10-C11-O12-C13 175°, 0.00
2: C1-O2-C3-O4 2°; O2-C3-C5-C6 -94°; C10-C11-O12-C13 174°, 1.21
3: C1-O2-C3-O4 1°; O2-C3-C5-C6 178°; C10-C11-O12-C13 175°, 1.23
4: C1-O2-C3-O4 0°; O2-C3-C5-C6 -76°; C10-C11-O12-C13 70°, 1.55
5: C1-O2-C3-O4 2°; O2-C3-C5-C6 -86°; C10-C11-O12-C13 71°, 1.80